**Proton affinities, computed (gas phase, 298.15 K, from a machine-learned potential, ±0.4 kcal/mol)**

N=C(O)CS:

ion formed: atom; proton affinity (kcal/mol)
[NH2+]=C(O)CS: N; 219.3
N=C(O)C[SH2+]: S; 188.0
N=C([OH2+])CS: O; 176.5

N=C(O)C[N+](=O)[O-]:

[NH2+]=C(O)C[N+](=O)[O-]: N; 210.2

N=C(O)Cc1ccco1:

[NH2+]=C(O)Cc1ccco1: N; 224.0
N=C([OH2+])Cc1ccco1: O; 183.7

N=C(S)CCCO:

[NH2+]=C(S)CCCO: N; 229.4
N=C([SH2+])CCCO: S; 189.8